## Computed geometry (isolated molecules, Å, at the energy minimum)

### C#CC[C@@H](N)CC(=O)OC, C7H11NO2

21
C#CC[C@@H](N)CC(=O)OC
C -2.6766 1.5561 3.1483
C -2.2078 0.6993 2.4415
C -1.6073 -0.3072 1.5689
C -0.5845 0.2999 0.6082
N 0.5089 0.8721 1.3834
C -0.0413 -0.7942 -0.2941
C 0.9184 -0.2779 -1.3317
O 1.2332 0.8763 -1.4869
O 1.3898 -1.2769 -2.0913
C 2.3064 -0.8668 -3.1126
H -3.1025 2.3001 3.7743
H -2.3940 -0.8054 1.0005
H -1.1072 -1.0613 2.1799
H -1.0964 1.0442 -0.0131
H 1.1058 1.4072 0.7654
H 0.1343 1.5171 2.0687
H -0.8495 -1.3056 -0.8208
H 0.4798 -1.5433 0.3046
H 2.5897 -1.7756 -3.6303
H 3.1759 -0.3886 -2.6697
H 1.8249 -0.1698 -3.7932

Rotational constants (GHz): 4.690, 0.533, 0.502

### C#CC[C@@H](N)CC(C)(C)C, C9H17N

27
C#CC[C@@H](N)CC(C)(C)C
C 4.0051 -2.2653 0.4937
C 3.2302 -1.3764 0.7462
C 2.2425 -0.3342 1.0108
C 0.9771 -0.5034 0.1454
N 0.3518 -1.8113 0.2875
C 0.0061 0.6232 0.4799
C -1.2700 0.7725 -0.3686
C -2.3397 -0.2461 0.0253
C -0.9556 0.6243 -1.8548
C -1.8233 2.1744 -0.1095
H 4.7033 -3.0364 0.2821
H 2.6905 0.6437 0.8247
H 1.9588 -0.3649 2.0659
H 1.2875 -0.4098 -0.8974
H 1.0491 -2.5355 0.1599
H -0.0080 -1.9190 1.2295
H 0.5699 1.5581 0.4006
H -0.2834 0.5335 1.5343
H -2.5791 -0.1637 1.0878
H -2.0088 -1.2611 -0.1780
H -3.2562 -0.0570 -0.5363
H -0.1679 1.3147 -2.1639
H -0.6386 -0.3919 -2.0876
H -1.8442 0.8429 -2.4487
H -1.1182 2.9410 -0.4353
H -2.0186 2.3238 0.9541
H -2.7603 2.3239 -0.6477

Rotational constants (GHz): 2.911, 0.612, 0.586